Calculated positions (Å), relaxed positions (Å), forces (meV/Å, ±9) and work on the way back, half of force times distance (meV), distorted molecules. Atoms in the order of the SMILES, hydrogens last

O=C(CC(F)F)OP(=O)(O)O

atom x y z x0 y0 z0 Fx Fy Fz work
O1 0.325 -0.638 1.204 0.325 -0.638 1.204 -72 -149 199 0
C2 -0.056 -0.287 0.117 -0.056 -0.287 0.117 -23 441 -145 0
C3 -0.492 -1.207 -0.982 -0.492 -1.207 -0.982 75 -69 -43 0
C4 -0.007 -2.615 -0.754 -0.007 -2.615 -0.754 22 21 -12 0
F5 -0.550 -3.424 -1.698 -0.550 -3.424 -1.698 -8 -21 -1 0
F6 1.340 -2.661 -0.907 1.340 -2.661 -0.907 -20 -6 -4 0
O7 -0.157 1.009 -0.252 -0.157 1.009 -0.252 -833 530 1136 0
P8 -0.150 2.207 0.967 -0.006 2.189 0.871 21677 -2412 -13660 2238
O9 -1.205 2.338 1.670 -1.205 2.338 1.670 -16783 2076 11128 0
O10 1.356 1.884 1.572 1.356 1.884 1.572 -2532 534 -105 0
O11 0.387 3.397 -0.042 0.387 3.397 -0.042 -1623 -1235 1766 0
H12 -1.582 -1.199 -1.011 -1.582 -1.199 -1.011 -2 4 2 0
H13 -0.130 -0.844 -1.942 -0.130 -0.844 -1.942 0 -4 9 0
H14 -0.250 -3.012 0.229 -0.250 -3.012 0.229 3 -5 -4 0
H15 1.335 1.002 1.970 1.335 1.002 1.970 25 -12 -19 0
H16 -0.307 4.064 -0.046 -0.307 4.064 -0.046 95 307 -244 0

Sum of the work: 2238 meV. Energy above the relaxed shape: 1947 meV

C=C/C(O)=C/C(=O)CN

atom x y z x0 y0 z0 Fx Fy Fz work
C1 -2.741 -2.296 -1.013 -2.711 -2.345 -1.102 -5995 -1455 -2511 57
C2 -1.644 -2.046 -0.387 -1.549 -2.066 -0.505 4376 -2665 -33 236
C3 -0.976 -0.776 -0.606 -0.997 -0.718 -0.436 2027 369 5421 450
O4 -1.641 0.174 -1.081 -1.724 0.232 -1.013 -3454 563 -2739 67
C5 0.100 -0.399 0.251 0.189 -0.454 0.183 2692 -6064 1162 247
C6 0.587 0.858 0.350 0.715 0.890 0.243 645 3759 -4807 359
O7 -0.064 1.730 -0.416 0.123 1.854 -0.257 2153 189 2961 448
C8 2.106 1.246 0.932 2.041 1.096 0.954 -5805 -19172 225 1629
N9 2.374 2.394 1.026 2.540 2.450 0.991 6687 15770 -2896 1047
H10 -3.341 -1.424 -1.519 -3.294 -1.563 -1.564 1333 -1832 926 138
H11 -3.296 -3.372 -1.084 -3.090 -3.355 -1.133 1600 2793 470 177
H12 -0.998 -2.944 0.005 -0.959 -2.842 -0.039 -1288 2119 -431 92
H13 -1.282 1.073 -0.840 -1.223 1.075 -0.879 1333 142 129 37
H14 0.957 -1.266 0.738 0.739 -1.265 0.635 -3141 2239 -1397 415
H15 2.972 0.239 0.452 2.776 0.446 0.474 -2418 3476 1060 608
H16 1.854 0.740 1.926 1.931 0.716 1.973 962 410 -411 22
H17 2.725 2.838 0.106 2.639 2.800 0.047 -559 -949 1831 -12
H18 1.741 3.085 1.319 1.851 3.051 1.425 -1148 308 1043 -13

Sum of the work: 6006 meV. Energy above the relaxed shape: 6009 meV